Computed geometry (gas phase, Å, at the energy minimum)

30
C8H15F3O3Si
C 0.0709 1.2841 -0.3134
C 0.4060 -1.8684 -1.7589
H 0.3575 -1.8125 1.4059
F 0.4121 4.7107 -0.8235
C 1.6123 0.6119 1.3625
C 1.8142 0.6058 2.8443
O 2.4030 0.2354 0.5400
H -2.8432 -1.6957 -2.2564
H 0.9362 1.0117 -0.9131
C -2.6192 -2.0534 -1.2506
O 0.3783 1.0918 1.0600
F 1.5024 3.1466 -1.8256
H 1.7685 1.6277 3.2155
H 0.2401 -1.5188 -2.7791
H -1.9710 0.8261 0.0009
H 2.7762 0.1641 3.0767
H 0.5082 -2.9541 -1.7933
C -1.1654 0.5103 -0.6667
H -1.3361 -1.5313 1.8253
H 1.0123 0.0439 3.3190
H -3.4436 -1.7577 -0.5998
H -0.8335 -3.0773 1.1407
H 1.3542 -1.4573 -1.4080
H -2.5964 -3.1436 -1.2819
O -0.2110 2.6748 -0.4849
H -1.4592 0.7944 -1.6803
C 0.8482 3.4704 -0.7059
F 1.7449 3.4319 0.2850
Si -0.9953 -1.3728 -0.6326
C -0.6716 -1.9989 1.0979
SMILES: CC(=O)O[C@@H](C[Si](C)(C)C)OC(F)(F)F

55
C18H35NO
H 0.7684 -4.1412 0.5252
C -4.4716 3.0157 -1.0001
H -3.7185 -0.9163 0.3339
N 3.7060 1.3051 -2.5658
C 2.4500 -2.9254 -0.9910
H 2.3115 1.8887 2.3188
H 2.8046 -3.2877 1.6379
H -1.8877 0.9236 1.8199
H -1.2633 -1.3316 1.0314
H 2.0026 2.1275 -0.1471
H 3.7493 2.1716 -2.0463
H 0.5695 -0.2318 2.4665
C -2.4333 1.7554 -0.1057
H -5.5886 0.6587 0.3751
H -0.2875 -3.0260 -0.3541
C 1.6835 -2.2297 0.1429
H -1.7362 1.7698 -0.9476
H 3.5124 -1.7285 1.2444
H 2.7624 -3.9212 -0.6737
C 2.1822 1.0112 1.6845
H 4.5723 0.8150 -2.3818
H 2.8341 0.2396 2.0908
H 2.0632 -1.8181 2.2542
C -3.6190 -0.0747 1.0209
C 1.2968 -0.8088 -0.3823
H 0.1875 0.9579 -0.2906
C 2.6245 1.3226 0.2606
C -1.1934 -0.4736 0.3660
H 0.8498 -1.0208 -1.3587
C 2.5720 0.5005 -2.1252
H -3.9099 3.4471 -1.8292
C 0.4569 -3.0987 0.4376
C -3.8927 1.6796 -0.5742
H -3.9501 0.9780 -1.4130
H 1.6593 1.0626 -2.3469
H -1.5295 -0.2550 -1.5406
H -0.0099 -2.8258 1.3831
H -3.7787 -0.4451 2.0330
H 0.0899 1.3895 2.0261
H 2.5394 -0.3977 -2.7448
H -4.4399 3.7240 -0.1702
H -5.5098 2.9147 -1.3161
O -1.5711 -0.9820 -0.9136
H 3.6476 1.7015 0.2679
C 2.5445 0.0884 -0.6510
C -4.5919 1.0279 0.6163
H -4.6929 1.7646 1.4197
C 0.7145 0.5510 1.7177
H 1.8150 -3.0357 -1.8716
C -2.2203 0.5540 0.8502
C 0.2441 0.0624 0.3440
H -2.2776 2.6945 0.4306
C 2.5677 -2.2509 1.3917
H 3.3451 -2.3771 -1.2854
H 3.4468 -0.4995 -0.4643
SMILES: C[C@@H]1CC[C@@H]([C@@H](O)[C@H]2CCC[C@H](CN)[C@H]2C(C)(C)C)C1

42
C14H22N2O3S
O -0.7738 -1.0193 -3.0052
N 2.4676 -3.4166 0.8655
H -0.1670 -0.6652 0.6867
H -0.1897 -0.4800 -3.5516
C -2.0745 0.3079 0.7524
C 3.2098 -0.7009 -2.6173
H -3.8400 1.5127 0.4759
H -0.0501 2.7309 -0.9035
H -0.7292 -1.8064 -1.1714
H 1.9332 0.9519 -0.5444
C 0.2061 2.8113 0.1516
C -0.2439 -1.0044 -1.7271
H -2.3745 2.4646 0.6967
C 1.7797 1.3819 0.4432
C 2.0238 -1.9686 -0.9438
H -2.6706 1.6465 -0.8429
H -0.4236 3.5619 0.6241
S 3.6843 -1.7703 -1.3611
H 2.5868 -4.5841 2.3072
C 1.7320 2.9216 0.3513
O 1.8445 -4.2035 1.8325
H -3.8424 -0.9112 0.5467
H -3.1767 0.1515 2.5998
N 1.9312 -0.4912 -2.7296
C -0.6006 0.2661 0.2944
C -2.1404 0.2630 2.2789
H 2.4626 0.9206 1.1552
H 0.5334 -2.9825 0.3122
O -0.5371 0.2460 -1.1349
C 1.2485 -1.2038 -1.7756
H 3.9455 -0.2470 -3.2633
C 1.5947 -2.8320 0.1355
C 0.2745 1.4038 0.7948
C -2.8073 -0.9172 0.2033
H -2.3496 -1.8450 0.5559
H -1.5760 -0.5844 2.6746
H 1.9729 3.3854 1.3070
C -2.7764 1.5631 0.2380
H 2.3136 3.3985 -0.4340
H 0.1672 1.4889 1.8768
H -2.8165 -0.9188 -0.8861
H -1.7519 1.1741 2.7317
SMILES: CC(C)(C)[C@@H](O[C@@H](O)c1ncsc1/C=N/O)C1CCC1

42
C14H22N2O3S
C -1.6322 -1.0835 0.2803
C 1.6367 -2.0106 -1.8330
H 2.2466 -4.0518 -1.3117
H 1.0574 1.0867 -1.2862
C -0.2932 -0.8226 -0.4383
C 1.9068 3.6428 2.0883
S 0.6011 4.5392 1.4520
C -2.3275 0.2528 0.5427
C 0.3162 3.2792 0.3094
C 1.5375 -2.6557 0.2241
H 1.9843 -1.8598 0.8146
H -1.7279 0.8936 1.1859
C 2.4271 -3.0295 -0.9817
C -1.4031 -1.8055 1.6066
O 0.4359 0.0915 0.3886
C 0.5083 -2.0753 -0.7743
H -2.2411 5.7897 -0.4285
H -3.2902 0.0812 1.0257
H 3.4978 -2.8698 -0.8823
C -0.7204 3.2495 -0.7001
C 1.3336 0.9701 -0.2351
N -1.6210 4.1209 -0.9709
H 2.1388 -1.0471 -1.8396
H 2.4950 4.0208 2.9102
H -2.6539 -1.4696 -1.6024
H -0.9766 -2.7959 1.4505
H 1.2077 -3.4582 0.8808
O 2.6507 0.5145 -0.2162
C 1.2418 2.2802 0.5094
H -0.1862 -2.8609 -1.0730
H -3.5399 -1.9789 -0.1661
H -2.3522 -1.9276 2.1306
H 1.3725 -2.2940 -2.8504
H 3.0326 0.8158 0.6185
O -1.5258 5.2272 -0.1230
H -0.7282 -1.2374 2.2451
H -0.5299 -0.3102 -1.3840
H -0.7672 2.3729 -1.3317
N 2.1395 2.4928 1.5132
H -2.1865 -2.9403 -0.7405
C -2.5474 -1.9212 -0.6141
H -2.5172 0.7835 -0.3933
SMILES: CC(C)(C)[C@@H](O[C@H](O)c1ncsc1/C=N\O)C1CCC1

16
C4H7NO3S
C 0.3533 0.8810 -1.1168
H -1.3507 -1.9369 -0.9861
H -0.0432 -2.7683 -1.8347
H 0.5648 1.6883 -1.8129
C -0.3684 -2.3903 -0.8670
N 0.7946 -0.2823 -1.3019
S -0.7244 1.3590 0.2559
O -1.3043 2.6136 -0.1165
C 0.3964 1.6073 1.5915
O 1.2653 -1.4205 0.6139
C 0.5954 -1.3530 -0.3865
H 1.0902 2.4005 1.3261
O -1.5444 0.2210 0.5534
H -0.2187 1.9088 2.4373
H 0.9075 0.6678 1.7865
H -0.4133 -3.1959 -0.1421
SMILES: CC(=O)/N=C\S(C)(=O)=O

36
C9H17BF2N2O4S
H -4.4000 -0.3648 0.2167
B 3.7366 2.4188 0.6185
C 0.0220 -0.1413 -2.2395
O 4.3293 1.2026 0.4831
F -0.5159 1.8711 -1.1020
C -1.7330 -0.7221 -0.3958
H 2.0181 0.2055 1.4508
H 0.0775 -1.8200 -0.8566
H 3.9624 4.2699 1.2309
O -1.9487 -2.3529 2.3980
C 1.5995 0.9611 -0.4887
C -1.2765 -0.5667 1.0611
O -0.0563 -2.5572 1.3707
H 5.2339 1.2143 0.8050
N -1.0634 -1.9325 1.6686
F 0.0989 0.2375 2.7457
H 1.0127 1.7358 -2.3727
C -0.6561 -1.2124 -1.3793
C 1.2560 0.0492 0.6897
N -4.1108 -1.3252 0.3407
H 0.8466 -0.6017 -2.7889
C -0.0812 0.3315 1.3632
H -1.1397 -1.8964 -2.0801
H -2.1095 -0.1789 1.6419
H 1.3352 -0.9918 0.3952
H -0.3930 1.3554 1.1610
H -2.6598 -2.6747 -0.2480
H 2.4996 0.5684 -0.9606
H -3.2770 -1.6567 -1.5256
O 4.4499 3.4496 1.1522
S 2.0157 2.6566 0.0796
C -2.9618 -1.6508 -0.4807
H -2.0652 0.2748 -0.6904
C 0.5649 1.1193 -1.5919
H -0.6894 0.2060 -2.9922
H -3.9216 -1.4812 1.3206
SMILES: NC[C@@H]1CC[C@@H](F)[C@@H](SB(O)O)C[C@H](F)[C@@H]1[N+](=O)[O-]